**Proton affinities, computed (gas phase, 298.15 K, ±0.5 kcal/mol)**

CS(=O)(=O)c1cnc(O)nc1

ion formed	atom	proton affinity (kcal/mol)
CS(=O)(=O)c1cnc(O)[nH+]c1	N	206.9
CS(=O)(=[OH+])c1cnc(O)nc1	O	189.6
CS(=O)(=O)c1cnc([OH2+])nc1	O	167.3

CS(=O)(=O)c1cnc(S)nc1

ion formed	atom	proton affinity (kcal/mol)
CS(=O)(=O)c1cnc(S)[nH+]c1	N	206.1
CS(=O)(=[OH+])c1cnc(S)nc1	O	189.7
CS(=O)(=O)c1cnc([SH2+])nc1	S	176.4

CS(=O)(=O)c1cncnc1

ion formed	atom	proton affinity (kcal/mol)
CS(=O)(=O)c1cnc[nH+]c1	N	204.6
CS(=O)(=[OH+])c1cncnc1	O	186.6

CS(=O)(=O)c1ncc(-c2ccccc2)cn1

ion formed	atom	proton affinity (kcal/mol)
CS(=O)(=O)c1ncc(-c2ccccc2)c[nH+]1	N	215.4
CS(=O)(=[OH+])c1ncc(-c2ccccc2)cn1	O	204.4